Enthalpies of isomers (computed, gas phase, 298.15 K)

C13H11F2NO (±0.3 kcal/mol)

| isomer | relative enthalpy (kcal/mol) |
| --- | --- |
| C=CO[C@@H](/C=C/C(F)F)c1ccc(C#N)cc1 | 0.0 |
| C=CO[C@@H](/C=C\C(F)F)c1ccc(C#N)cc1 | 1.8 |

C4H8N2O2 (±0.18 kcal/mol)

| isomer | relative enthalpy (kcal/mol) |
| --- | --- |
| CC/N=C/C[N+](=O)[O-] | 0.0 |
| CC/N=C\C[N+](=O)[O-] | 4.4 |

C12H9ClOS (±0.7 kcal/mol)

| isomer | relative enthalpy (kcal/mol) |
| --- | --- |
| O=C(Cc1cccs1)c1ccc(Cl)cc1 | 0.0 |
| S=C(Cc1ccco1)c1ccc(Cl)cc1 | 20.3 |
| Clc1ccc([C@@H]2O[C@H]2c2cccs2)cc1 | 24.9 |

C11H15FN11P (±0.3 kcal/mol)

| isomer | relative enthalpy (kcal/mol) |
| --- | --- |
| C/C(=C\n1nnnc1F)c1nnnc2nn([C@@H](N)CP(C)C)nc12 | 1.4 |
| C/C(=C/n1nnnc1F)c1nnnc2nn([C@@H](N)CP(C)C)nc12 | 0.0 |

C14H20 (±0.2 kcal/mol)

| isomer | relative enthalpy (kcal/mol) |
| --- | --- |
| CC(C)(C)[C@@H]1CC[C@@H]1c1ccccc1 | 4.0 |
| CC(C)(C)[C@@H]1CC[C@H]1c1ccccc1 | 0.0 |

C7H11ClO (±0.4 kcal/mol)

| isomer | relative enthalpy (kcal/mol) |
| --- | --- |
| CC[C@@H]1CC[C@H](Cl)C1=O | 0.0 |
| COCCC=C=CCCl | 52.8 |